Computed enthalpies of homolysis (isolated molecules, 298.15 K, ±0.5 kcal/mol)

**C#COC1CSCC1P(C)CC(C)(C)C**

| bond | radicals formed | enthalpy of homolysis (kcal/mol) |
| --- | --- | --- |
| C-H | [C]#COC1CSCC1P(C)CC(C)(C)C + [H] | 124.7 |
| C-O | [C]#C + CP(CC(C)(C)C)C1CSCC1[O] | 113.8 |
| C-H | C#COC1CSCC1P(C)CC([CH2])(C)C + [H] | 102.5 |
| C-H | C#CO[C]1CSCC1P(C)CC(C)(C)C + [H] | 100.4 |
| C-H | C#COC1CSCC1P([CH2])CC(C)(C)C + [H] | 97.6 |
| C-H | C#COC1CSCC1P(C)[CH]C(C)(C)C + [H] | 96.2 |
| C-H | C#COC1CSC[C]1P(C)CC(C)(C)C + [H] | 93.0 |
| C-H | C#COC1CS[CH]C1P(C)CC(C)(C)C + [H] | 90.9 |
| C-H | C#COC1[CH]SCC1P(C)CC(C)(C)C + [H] | 89.9 |
| C-C | C#COC1CSCC1P(C)C[C](C)C + [CH3] | 85.5 |
| C-C | C#COC1CSCC1P([CH2])C + C[C](C)C | 81.1 |
| C-P | C#COC1CSCC1[P]CC(C)(C)C + [CH3] | 73.7 |
| C-P | C#COC1CSCC1[P]C + [CH2]C(C)(C)C | 73.6 |
| C-P | C#COC1[CH]CSC1 + C[P]CC(C)(C)C | 71.3 |
| C-O | C#C[O] + CP(CC(C)(C)C)C1[CH]CSC1 | 51.7 |

**CSCC=CP(C)(C)=O**

| bond | radicals formed | enthalpy of homolysis (kcal/mol) |
| --- | --- | --- |
| C-H | CSC[C]=CP(C)(C)=O + [H] | 106.0 |
| C-H | CSCC=[C]P(C)(C)=O + [H] | 105.3 |
| C-H | [CH2]P(C)(=O)C=CCSC + [H] | 103.0 |
| C-P | [CH]=CCSC + C[P](C)=O | 96.4 |
| C-H | [CH2]SCC=CP(C)(C)=O + [H] | 93.9 |
| C-C | [CH2]SC + [CH]=CP(C)(C)=O | 93.7 |
| C-P | CSCC=C[P](C)=O + [CH3] | 84.8 |
| C-H | CS[CH]C=CP(C)(C)=O + [H] | 80.4 |
| C-S | [CH3] + CP(C)(=O)C=CC[S] | 74.5 |
| C-S | C[S] + [CH2]C=CP(C)(C)=O | 59.0 |

**NN(C(=O)NCCC(=O)C1CCCC2CNCC21)c1nc(Cl)ns1**

| bond | radicals formed | enthalpy of homolysis (kcal/mol) |
| --- | --- | --- |
| N-H | NN(C(=O)[N]CCC(=O)C1CCCC2CNCC21)c1nc(Cl)ns1 + [H] | 110.1 |
| C-N | NN([C]=O)c1nc(Cl)ns1 + [NH]CCC(=O)C1CCCC2CNCC21 | 108.7 |
| C-H | NN(C(=O)NCCC(=O)C1[CH]CCC2CNCC21)c1nc(Cl)ns1 + [H] | 100.3 |
| C-H | NN(C(=O)NCCC(=O)C1C[CH]CC2CNCC21)c1nc(Cl)ns1 + [H] | 100.2 |
| C-H | NN(C(=O)NCCC(=O)C1CC[CH]C2CNCC21)c1nc(Cl)ns1 + [H] | 99.3 |
| C-Cl | NN(C(=O)NCCC(=O)C1CCCC2CNCC21)c1n[c]ns1 + [Cl] | 96.6 |
| C-H | NN(C(=O)NCCC(=O)C1CCC[C]2CNCC21)c1nc(Cl)ns1 + [H] | 95.9 |
| C-H | NN(C(=O)NC[CH]C(=O)C1CCCC2CNCC21)c1nc(Cl)ns1 + [H] | 95.7 |
| C-N | [NH]C(=O)N(N)c1nc(Cl)ns1 + [CH2]CC(=O)C1CCCC2CNCC21 | 94.1 |
| N-H | NN(C(=O)NCCC(=O)C1CCCC2C[N]CC21)c1nc(Cl)ns1 + [H] | 92.9 |
| C-H | NN(C(=O)N[CH]CC(=O)C1CCCC2CNCC21)c1nc(Cl)ns1 + [H] | 92.9 |
| C-H | NN(C(=O)NCCC(=O)C1CCCC2CNC[C]21)c1nc(Cl)ns1 + [H] | 92.5 |
| C-H | NN(C(=O)NCCC(=O)C1CCCC2[CH]NCC21)c1nc(Cl)ns1 + [H] | 92.1 |
| C-H | NN(C(=O)NCCC(=O)C1CCCC2CN[CH]C21)c1nc(Cl)ns1 + [H] | 90.9 |
| C-N | N[N]C(=O)NCCC(=O)C1CCCC2CNCC21 + Clc1n[c]sn1 | 90.5 |
| C-H | NN(C(=O)NCCC(=O)[C]1CCCC2CNCC12)c1nc(Cl)ns1 + [H] | 88.4 |
| C-C | [CH2]CNC(=O)N(N)c1nc(Cl)ns1 + O=[C]C1CCCC2CNCC12 | 87.4 |
| N-H | [NH]N(C(=O)NCCC(=O)C1CCCC2CNCC21)c1nc(Cl)ns1 + [H] | 86.5 |
| C-C | NN(C(=O)NCC[C]=O)c1nc(Cl)ns1 + [CH]1CCCC2CNCC12 | 84.4 |
| C-C | [CH2]NC(=O)N(N)c1nc(Cl)ns1 + [CH2]C(=O)C1CCCC2CNCC21 | 81.6 |
| C-N | N[N]c1nc(Cl)ns1 + O=[C]NCCC(=O)C1CCCC2CNCC21 | 73.8 |
| N-N | [NH2] + O=C([N]c1nc(Cl)ns1)NCCC(=O)C1CCCC2CNCC21 | 65.5 |

**Fc1ncccc1C1CC1**

| bond | radicals formed | enthalpy of homolysis (kcal/mol) |
| --- | --- | --- |
| C-F | [F] + [c]1ncccc1C1CC1 | 124.4 |
| C-C | Fc1[c]cccn1 + [CH]1CC1 | 114.3 |
| C-H | Fc1nc[c]cc1C1CC1 + [H] | 114.0 |
| C-H | Fc1ncc[c]c1C1CC1 + [H] | 111.9 |
| C-H | Fc1n[c]ccc1C1CC1 + [H] | 108.6 |
| C-H | Fc1ncccc1C1[CH]C1 + [H] | 108.1 |
| C-H | Fc1ncccc1[C]1CC1 + [H] | 97.4 |

**CCC=COc1ccccc1**

| bond | radicals formed | enthalpy of homolysis (kcal/mol) |
| --- | --- | --- |
| C-H | CCC=COc1cc[c]cc1 + [H] | 113.6 |
| C-H | CCC=COc1[c]cccc1 + [H] | 113.1 |
| C-H | CCC=COc1c[c]ccc1 + [H] | 112.5 |
| C-H | CC[C]=COc1ccccc1 + [H] | 111.5 |
| C-H | CCC=[C]Oc1ccccc1 + [H] | 108.9 |
| C-C | [CH2]C + [CH]=COc1ccccc1 | 103.1 |
| C-H | [CH2]CC=COc1ccccc1 + [H] | 101.6 |
| C-H | C[CH]C=COc1ccccc1 + [H] | 84.5 |
| C-O | [CH]=CCC + [O]c1ccccc1 | 79.9 |
| C-O | CCC=C[O] + [c]1ccccc1 | 76.3 |
| C-C | [CH3] + [CH2]C=COc1ccccc1 | 73.7 |

**CC1CC(=O)N(S)C1**

| bond | radicals formed | enthalpy of homolysis (kcal/mol) |
| --- | --- | --- |
| C-H | [CH2]C1CC(=O)N(S)C1 + [H] | 101.8 |
| C-H | C[C]1CC(=O)N(S)C1 + [H] | 96.5 |
| C-H | CC1[CH]C(=O)N(S)C1 + [H] | 95.4 |
| C-H | CC1[CH]N(S)C(=O)C1 + [H] | 94.9 |
| C-C | [CH3] + O=C1C[CH]CN1S | 88.5 |
| S-H | CC1CC(=O)N([S])C1 + [H] | 74.7 |
| N-S | CC1C[N]C(=O)C1 + [SH] | 71.2 |

**Cc1cccc2ccc(C(F)(F)F)cc12**

| bond | radicals formed | enthalpy of homolysis (kcal/mol) |
| --- | --- | --- |
| C-F | Cc1cccc2ccc([C](F)F)cc12 + [F] | 118.4 |
| C-H | Cc1cccc2c[c]c(C(F)(F)F)cc12 + [H] | 114.3 |
| C-H | Cc1cccc2ccc(C(F)(F)F)[c]c12 + [H] | 113.6 |
| C-H | Cc1cc[c]c2ccc(C(F)(F)F)cc12 + [H] | 113.6 |
| C-H | Cc1cccc2[c]cc(C(F)(F)F)cc12 + [H] | 113.5 |
| C-H | Cc1[c]ccc2ccc(C(F)(F)F)cc12 + [H] | 112.9 |
| C-H | Cc1c[c]cc2ccc(C(F)(F)F)cc12 + [H] | 112.8 |
| C-C | Cc1cccc2cc[c]cc12 + F[C](F)F | 111.1 |
| C-C | [CH3] + FC(F)(F)c1ccc2ccc[c]c2c1 | 104.1 |
| C-H | [CH2]c1cccc2ccc(C(F)(F)F)cc12 + [H] | 89.1 |

**COC(N)C(=O)OCC=O**

| bond | radicals formed | enthalpy of homolysis (kcal/mol) |
| --- | --- | --- |
| N-H | COC([NH])C(=O)OCC=O + [H] | 104.1 |
| C-O | COC(N)[C]=O + [O]CC=O | 99.4 |
| C-H | [CH2]OC(N)C(=O)OCC=O + [H] | 97.6 |
| C-H | COC(N)C(=O)OC[C]=O + [H] | 89.7 |
| C-H | COC(N)C(=O)O[CH]C=O + [H] | 89.7 |
| C-C | CO[CH]N + O=[C]OCC=O | 88.2 |
| C-O | [CH3] + NC([O])C(=O)OCC=O | 86.0 |
| C-H | CO[C](N)C(=O)OCC=O + [H] | 81.8 |
| C-C | [CH2]OC(=O)C(N)OC + [CH]=O | 81.7 |
| C-O | COC(N)C([O])=O + [CH2]C=O | 81.3 |
| C-N | CO[CH]C(=O)OCC=O + [NH2] | 79.9 |
| C-O | C[O] + N[CH]C(=O)OCC=O | 68.9 |